Calculated bond dissociation enthalpy by substituent (isolated molecules, 298.15 K, ±2 kJ/mol)

substituent: molecule | product | bond dissociation enthalpy (kJ/mol)
- methylthio: C=CCOC(=O)CSC | [CH2]C=C + CSCC([O])=O | 300.5
- tert-butyl: C=CCOC(=O)CC(C)(C)C | [CH2]C=C + CC(C)(C)CC([O])=O | 306.7
- dimethylphosphino: C=CCOC(=O)CP(C)C | [CH2]C=C + CP(C)CC([O])=O | 307.2
- H: C=CCOC(C)=O | [CH2]C=C + CC([O])=O | 307.2
- 4-methoxyphenyl: C=CCOC(=O)Cc1ccc(OC)cc1 | [CH2]C=C + COc1ccc(CC([O])=O)cc1 | 308.0
- cyclopropyl: C=CCOC(=O)CC1CC1 | [CH2]C=C + [O]C(=O)CC1CC1 | 308.1
- ethyl: C=CCOC(=O)CCC | [CH2]C=C + CCCC([O])=O | 308.3
- isopropyl: C=CCOC(=O)CC(C)C | [CH2]C=C + CC(C)CC([O])=O | 308.4
- methyl: C=CCOC(=O)CC | [CH2]C=C + CCC([O])=O | 308.7
- mercapto: C=CCOC(=O)CS | [CH2]C=C + [O]C(=O)CS | 309.9
- vinyl: C=CCOC(=O)CC=C | [CH2]C=C + C=CCC([O])=O | 310.1
- 4-fluorophenyl: C=CCOC(=O)Cc1ccc(F)cc1 | [CH2]C=C + [O]C(=O)Cc1ccc(F)cc1 | 310.1
- ethynyl: C#CCC(=O)OCC=C | C#CCC([O])=O + [CH2]C=C | 310.4
- benzyl: C=CCOC(=O)CCc1ccccc1 | [CH2]C=C + [O]C(=O)CCc1ccccc1 | 310.8
- aminomethyl: C=CCOC(=O)CCN | [CH2]C=C + NCCC([O])=O | 311.7
- phenyl: C=CCOC(=O)Cc1ccccc1 | [CH2]C=C + [O]C(=O)Cc1ccccc1 | 312.0
- bromo: C=CCOC(=O)CBr | [CH2]C=C + [O]C(=O)CBr | 312.0
- chloro: C=CCOC(=O)CCl | [CH2]C=C + [O]C(=O)CCl | 312.5
- propargyl: C#CCCC(=O)OCC=C | C#CCCC([O])=O + [CH2]C=C | 312.8
- 4-chlorophenyl: C=CCOC(=O)Cc1ccc(Cl)cc1 | [CH2]C=C + [O]C(=O)Cc1ccc(Cl)cc1 | 312.9
- methoxy: C=CCOC(=O)COC | [CH2]C=C + COCC([O])=O | 313.5
- fluoromethyl: C=CCOC(=O)CCF | [CH2]C=C + [O]C(=O)CCF | 313.5
- methoxycarbonyl: C=CCOC(=O)CC(=O)OC | [CH2]C=C + COC(=O)CC([O])=O | 314.4
- hydroxymethyl: C=CCOC(=O)CCO | [CH2]C=C + [O]C(=O)CCO | 316.4
- formyl: C=CCOC(=O)CC=O | [CH2]C=C + [O]C(=O)CC=O | 316.5
- fluoro: C=CCOC(=O)CF | [CH2]C=C + [O]C(=O)CF | 317.4
- methylsulfinyl: C=CCOC(=O)CS(C)=O | [CH2]C=C + CS(=O)CC([O])=O | 318.0
- trifluoromethyl: C=CCOC(=O)CC(F)(F)F | [CH2]C=C + [O]C(=O)CC(F)(F)F | 318.1
- acetoxy: C=CCOC(=O)COC(C)=O | [CH2]C=C + CC(=O)OCC([O])=O | 318.4
- acetamido: C=CCOC(=O)CNC(C)=O | [CH2]C=C + CC(=O)NCC([O])=O | 318.7
- carboxy: C=CCOC(=O)CC(=O)O | [CH2]C=C + [O]C(=O)CC(=O)O | 319.0
- cyano: C=CCOC(=O)CC#N | [CH2]C=C + N#CCC([O])=O | 319.2
- trifluoromethoxy: C=CCOC(=O)COC(F)(F)F | [CH2]C=C + [O]C(=O)COC(F)(F)F | 319.5
- hydroxy: C=CCOC(=O)CO | [CH2]C=C + [O]C(=O)CO | 322.8
- dimethoxyphosphoryloxy: C=CCOC(=O)COP(=O)(OC)OC | [CH2]C=C + COP(=O)(OC)OCC([O])=O | 323.0
- nitrooxy: C=CCOC(=O)CO[N+](=O)[O-] | [CH2]C=C + [O]C(=O)CO[N+](=O)[O-] | 323.6
- nitro: C=CCOC(=O)C[N+](=O)[O-] | [CH2]C=C + [O]C(=O)C[N+](=O)[O-] | 325.1
- methylsulfonyl: C=CCOC(=O)CS(C)(=O)=O | [CH2]C=C + CS(=O)(=O)CC([O])=O | 325.3
- methylsulfonyloxy: C=CCOC(=O)COS(C)(=O)=O | [CH2]C=C + CS(=O)(=O)OCC([O])=O | 325.5
- phosphono: C=CCOC(=O)CP(=O)(O)O | [CH2]C=C + [O]C(=O)CP(=O)(O)O | 326.0